# Torsional energies (calculated, gas phase, the rest relaxed at each angle, atoms numbered as in the SMILES, hydrogens last, from a machine-learned potential, ±0.4 kJ/mol)

## c1c[nH]c(C2CCC2)c1

| N3-C4-C5-C6 angle (degrees) | energy (kJ/mol) |
| --- | --- |
| 0 | 4.5 |
| 60 | 0.0 |
| 120 | 1.5 |
| 180 | 0.6 |
| 240 | 1.5 |
| 300 | 0.0 |

## C1=N[C@@H]1c1ccccc1

| N2-C3-C4-C5 angle (degrees) | energy (kJ/mol) |
| --- | --- |
| 0 | 2.8 |
| 60 | 12.5 |
| 120 | 2.3 |
| 180 | 2.8 |
| 240 | 12.5 |
| 300 | 2.3 |

## CO[C@@H]1CNC1=O

| C1-O2-C3-C4 angle (degrees) | energy (kJ/mol) |
| --- | --- |
| 0 | 25.8 |
| 60 | 3.5 |
| 120 | 13.6 |
| 180 | 0.0 |
| 240 | 10.9 |
| 300 | 11.0 |

## C/C=C/OCC#N

| C2-C3-O4-C5 angle (degrees) | energy (kJ/mol) |
| --- | --- |
| 0 | 0.0 |
| 60 | 17.6 |
| 120 | 11.4 |
| 180 | 9.8 |
| 240 | 11.4 |
| 300 | 17.6 |

## O=Cc1ccno1

| O1-C2-C3-C4 angle (degrees) | energy (kJ/mol) |
| --- | --- |
| 0 | 0.0 |
| 60 | 19.3 |
| 120 | 24.4 |
| 180 | 6.0 |
| 240 | 24.4 |
| 300 | 19.3 |